## Calculated geometry and vibrations (gas phase, Å, at the energy minimum)

### C=C(C)C(=C)/C=C\CO, C8H12O

Harmonic vibrations (cm^-1): 37, 68, 109, 164, 198, 230, 300, 328, 332, 368, 440, 452, 506, 600, 640, 672, 789, 801, 814, 916, 922, 925, 961, 982, 1014, 1027, 1065, 1069, 1087, 1186, 1205, 1254, 1354, 1368, 1406, 1416, 1434, 1447, 1462, 1491, 1508, 1510, 1640, 1679, 1692, 3038, 3046, 3093, 3100, 3133, 3146, 3154, 3159, 3166, 3244, 3250, 3838
Zero-point energy: 4.912 eV
Entropy at 298.15 K (vibrations below 60 cm^-1 counted as 60): 413.1 J/(mol K)
Rotational constants (GHz): 2.983, 0.833, 0.765

21
C8H12O
H -2.7319 -1.4705 -0.5084
H 2.6114 1.5088 0.4774
H -3.1978 0.5908 1.3727
H -0.1922 0.9402 -2.1667
H -2.9796 0.9687 -1.3959
H -1.7281 1.4214 -0.2400
C -2.5213 0.7005 -0.4442
C -1.9772 -0.6920 -0.4952
O -3.5695 0.8029 0.5142
C 1.3428 -1.2023 1.5523
C 0.5691 0.8284 -1.4084
C 0.4710 -0.1358 -0.4768
C 1.5239 -0.3454 0.5365
H 1.4105 1.5045 -1.4445
C -0.6878 -1.0511 -0.4681
H 2.1167 -1.3551 2.2911
H 0.4233 -1.7558 1.6736
C 2.7992 0.4367 0.4109
H -0.4539 -2.1094 -0.4364
H 3.2810 0.2497 -0.5491
H 3.4903 0.1648 1.2049

### O=C(O)c1cc(Cl)on1, C4H2ClNO3

Harmonic vibrations (cm^-1): 78, 129, 148, 300, 316, 356, 526, 563, 589, 631, 652, 740, 787, 833, 973, 994, 1015, 1084, 1182, 1256, 1354, 1480, 1507, 1598, 1846, 3305, 3730
Zero-point energy: 1.734 eV
Entropy at 298.15 K (vibrations below 60 cm^-1 counted as 60): 365.3 J/(mol K)
Rotational constants (GHz): 4.614, 0.725, 0.627

11
C4H2ClNO3
C 1.1425 -0.3728 0.0026
O -2.1655 0.7496 -1.3297
H -2.3850 0.7989 -0.3890
C 1.2356 -0.4405 1.3515
O -0.3757 0.1830 -2.5278
C -0.9018 0.3325 -1.4631
H 1.8849 -0.5934 -0.7393
C -0.1901 0.0645 -0.1825
N -0.8225 0.2382 0.9518
Cl 2.4959 -0.8772 2.3811
O 0.0817 -0.0828 1.9443

### C=C[C@@H](CO)[C@@H]1CC[C@@H](CO)NC1, C10H19NO2

Harmonic vibrations (cm^-1): 37, 66, 78, 98, 115, 143, 186, 212, 241, 260, 303, 348, 372, 377, 394, 427, 490, 518, 567, 576, 605, 673, 719, 757, 813, 848, 865, 902, 910, 935, 952, 964, 984, 1003, 1029, 1047, 1066, 1078, 1091, 1104, 1118, 1152, 1165, 1181, 1201, 1214, 1243, 1250, 1265, 1289, 1305, 1317, 1322, 1329, 1356, 1362, 1372, 1384, 1387, 1405, 1419, 1446, 1454, 1465, 1489, 1492, 1497, 1506, 1528, 1538, 1689, 3003, 3010, 3023, 3030, 3039, 3041, 3052, 3053, 3057, 3069, 3085, 3093, 3103, 3135, 3156, 3230, 3547, 3702, 3862
Zero-point energy: 7.847 eV
Entropy at 298.15 K (vibrations below 60 cm^-1 counted as 60): 483.6 J/(mol K)
Rotational constants (GHz): 1.397, 0.476, 0.399

32
C10H19NO2
H -0.4315 2.3901 -1.4839
H -0.5026 -0.8480 1.9708
H 1.0410 -3.5864 0.4982
C 0.8002 -1.8030 -0.9921
C -0.9656 2.4920 -0.5350
C 2.1099 -2.4942 -0.6226
H -1.4862 0.4462 -0.5594
H -3.7779 0.6697 2.2992
O 1.8584 -3.7330 0.0023
H 2.3436 0.3830 -0.0650
H -1.6806 1.8980 2.1369
H -3.4655 -0.1064 0.6530
H 0.6801 1.2964 1.4052
C -1.0522 1.1416 0.1664
H 0.3106 -2.4357 -1.7353
C -1.9863 1.2313 1.3379
C -3.1355 0.5644 1.4369
C 1.0322 -0.4087 -1.5818
H 0.1315 -0.0963 -2.1160
H 2.6883 -2.6829 -1.5269
H 1.2089 -1.0381 1.6377
O -0.2866 3.3976 0.3260
H 2.7127 -1.8513 0.0283
C 1.3744 0.6231 -0.5079
H 1.8309 -0.4592 -2.3256
H -1.9767 2.8471 -0.7493
C 0.2473 -0.7880 1.1835
H -0.3333 4.2747 -0.0559
H 1.4812 1.6136 -0.9492
N -0.0666 -1.8179 0.1930
C 0.3320 0.6301 0.6126
H -1.0359 -1.7499 -0.0823

### C=C[C@@H](CO)[C@H]1CC[C@H](CO)NC1, C10H19NO2

Harmonic vibrations (cm^-1): 47, 54, 80, 106, 128, 152, 178, 233, 248, 266, 289, 308, 339, 368, 395, 436, 458, 475, 484, 521, 628, 675, 740, 804, 816, 847, 867, 920, 936, 948, 966, 973, 1008, 1024, 1026, 1036, 1083, 1087, 1106, 1120, 1146, 1159, 1164, 1165, 1205, 1237, 1252, 1266, 1275, 1294, 1318, 1322, 1336, 1341, 1354, 1368, 1377, 1385, 1391, 1403, 1430, 1434, 1448, 1467, 1488, 1494, 1499, 1510, 1519, 1522, 1686, 2933, 2951, 2983, 3006, 3018, 3027, 3033, 3045, 3074, 3078, 3092, 3098, 3107, 3134, 3144, 3234, 3498, 3764, 3802
Zero-point energy: 7.839 eV
Entropy at 298.15 K (vibrations below 60 cm^-1 counted as 60): 485.5 J/(mol K)
Rotational constants (GHz): 1.728, 0.359, 0.338

32
C10H19NO2
C 0.0501 0.1025 -0.4934
C -2.4954 -1.8004 2.3822
H 0.5750 2.8385 -0.9543
O 3.5991 1.1194 -1.4241
H 0.6957 3.5935 -3.2530
C 2.5349 0.7599 -0.5624
H -1.4260 0.5317 2.4496
O -3.6346 -1.4342 1.6309
C -0.1122 0.6767 0.9089
H 0.7935 0.4576 1.4940
H -3.4457 -0.5521 1.2915
H 1.3413 0.1366 -2.1991
H -0.8790 -3.0783 0.4973
C 0.9308 2.5712 -2.9934
C -1.0086 -2.0045 0.3524
C 0.8594 2.1379 -1.7340
H 0.2734 -1.8540 -1.3805
H 1.1063 -1.6627 0.1546
C 1.1938 0.7418 -1.2994
H -2.5066 -2.8850 2.4826
N -1.2996 0.1049 1.5390
C 0.1876 -1.4143 -0.3852
H -0.2335 1.7599 0.8790
H -1.9145 -1.8612 -0.2384
H 3.3361 1.9211 -1.8851
H -2.5456 -1.3687 3.3898
H -0.3636 -1.6206 2.3620
C -1.2093 -1.3467 1.7105
H 1.2113 1.9034 -3.7978
H 2.7802 -0.2305 -0.1839
H 2.4857 1.4445 0.2910
H -0.8801 0.3122 -1.0312